Geometry (calculated, isolated molecules, Å, at the energy minimum)

CC(=O)C/C=C\C=C\CCO, C9H14O2

25
CC(=O)C/C=C\C=C\CCO C9H14O2
C 1.11 -0.33 0.35
C 0.30 -2.94 -0.76
H -1.09 0.43 2.00
H -1.53 2.14 2.15
H -1.32 3.37 -0.37
H 2.41 -3.12 -0.45
C -1.02 1.41 1.53
C 1.97 -1.04 -0.39
H -0.92 -1.45 -1.15
H -2.97 3.04 0.13
H -2.43 2.49 -1.47
H 0.69 2.84 1.61
C 1.72 -2.42 -0.92
H 0.28 -3.98 -1.07
O -1.88 0.28 -0.39
H 1.96 -2.43 -1.99
H 2.92 -0.58 -0.65
C 1.36 1.03 0.80
H 0.01 -2.92 0.30
C 0.42 1.83 1.33
O -0.64 -2.27 -1.57
H 0.15 -0.76 0.60
C -2.13 2.64 -0.44
H 2.36 1.42 0.66
C -1.71 1.34 0.17

Rotational constants (GHz): 1.617, 0.678, 0.524

CC(=O)C/C=C/C=C/CCl, C8H11ClO

21
CC(=O)C/C=C/C=C/CCl C8H11ClO
H -2.07 -0.78 1.01
C -2.79 -0.82 -0.96
H 0.26 -0.33 1.60
H 2.10 0.11 -0.85
C 0.52 -0.28 0.55
H 4.21 2.49 1.12
O 1.89 1.78 1.82
Cl -4.80 -2.62 -1.28
H 3.73 2.14 -0.55
H -2.56 -0.75 -2.01
C 2.49 1.23 0.93
C 1.95 -0.00 0.23
H -4.36 -1.10 0.47
C -1.83 -0.70 -0.04
H -0.18 -0.37 -1.42
C 3.84 1.72 0.45
H 4.54 0.90 0.38
H 2.59 -0.83 0.54
C -0.44 -0.44 -0.37
C -4.22 -1.05 -0.60
H -4.87 -0.30 -1.02

Rotational constants (GHz): 5.356, 0.258, 0.253

CC(=O)C/C=C\C=C\CCl, C8H11ClO

21
CC(=O)C/C=C\C=C\CCl C8H11ClO
H 1.15 -0.98 3.50
C 0.37 -0.27 3.20
H -1.10 -1.28 -2.79
H 0.73 0.34 -0.94
C 0.78 0.45 1.94
H -0.57 -0.79 3.04
H -0.60 2.07 2.11
H 1.87 -0.42 -2.86
C 1.00 -0.91 -3.30
C -0.19 -0.13 -1.27
H 0.27 1.98 0.57
H -2.32 0.62 1.32
H 0.21 0.45 4.00
C -0.24 1.40 1.33
Cl 0.72 -0.12 -4.89
C -0.20 -0.79 -2.44
C -1.35 -0.04 -0.41
O 1.86 0.27 1.42
H 1.25 -1.94 -3.53
C -1.40 0.63 0.75
H -2.25 -0.55 -0.75

Rotational constants (GHz): 2.522, 0.390, 0.362

CC(=O)C/C=C/C=C/CF, C8H11FO

21
CC(=O)C/C=C/C=C/CF C8H11FO
H -3.05 1.89 -3.48
C -2.34 2.42 -2.85
H -2.87 2.87 -2.01
H 2.80 -2.40 2.81
C 1.35 -0.70 1.21
C 0.05 0.42 -0.60
H 1.97 -3.48 1.71
C 0.27 0.20 0.70
H -0.35 0.67 1.44
C 0.85 -1.73 2.21
O -0.26 -1.68 2.69
F -1.82 3.45 -3.63
H -1.61 1.80 -0.33
H 1.45 -3.40 3.41
C -1.25 1.53 -2.38
C -1.00 1.31 -1.08
H 2.12 -0.13 1.73
H 0.66 -0.07 -1.35
H -0.65 1.05 -3.14
C 1.83 -2.82 2.57
H 1.86 -1.21 0.39

Rotational constants (GHz): 5.895, 0.331, 0.322

CC(=O)C/C=C\C=C\CF, C8H11FO

21
CC(=O)C/C=C\C=C\CF C8H11FO
H 0.29 -4.09 0.02
H -2.45 -0.35 -0.26
H 0.61 -0.71 -0.71
O 0.33 3.70 1.18
C 0.30 -3.39 -0.82
C -1.23 1.34 -0.36
C 0.54 2.55 0.85
H 1.33 1.98 2.75
C -0.71 -2.32 -0.62
H 0.65 0.63 1.79
C -0.42 -1.01 -0.59
H 0.09 -3.95 -1.73
H -1.74 -2.65 -0.50
F 1.57 -2.87 -0.92
C -1.44 0.01 -0.39
H -2.08 1.99 -0.19
H -0.01 2.89 -1.17
H 0.85 1.36 -0.91
C 1.22 1.56 1.75
H 2.20 1.32 1.34
C 0.09 2.03 -0.51

Rotational constants (GHz): 2.539, 0.539, 0.478

CC(=O)C/C=C/C=C/F, C7H9FO

18
CC(=O)C/C=C/C=C/F C7H9FO
C 1.97 1.09 1.48
C -2.92 0.62 -1.80
H 1.16 1.59 0.95
C -1.09 -0.25 -0.46
H -1.24 -0.28 -2.65
H 0.62 -1.18 -1.24
H -1.61 0.06 0.44
F -3.51 0.87 -2.98
C 2.08 -0.34 1.01
H 2.91 1.61 1.33
C 0.09 -0.87 -0.35
H 0.13 -0.85 1.78
H -3.51 0.96 -0.97
O 3.13 -0.83 0.66
H 1.04 -2.19 1.05
C -1.74 0.02 -1.73
C 0.78 -1.13 0.96
H 1.71 1.10 2.54

Rotational constants (GHz): 4.800, 0.507, 0.492